Conformers, computed (isolated molecules, atoms numbered as in the SMILES, hydrogens last, machine-learned potential, ±0.004 eV)

CP(C)[C@@H](CO)CC(=O)O:

conformer: shape | ΔE (eV)
1: C1-P2-C4-C5 65°; P2-C4-C5-O6 166°; C4-C5-O6-H20 -82°; P2-C4-C7-C8 -68°; C4-C7-C8-O9 -69°; hydrogen bond O6-H···O9 2.10 Å | 0.000
2: C1-P2-C4-C5 173°; P2-C4-C5-O6 175°; C4-C5-O6-H20 52°; P2-C4-C7-C8 156°; C4-C7-C8-O9 -15°; hydrogen bond O6-H···O9 2.28 Å | 0.013
3: C1-P2-C4-C5 -97°; P2-C4-C5-O6 59°; C4-C5-O6-H20 -82°; P2-C4-C7-C8 163°; C4-C7-C8-O9 -11° | 0.053
4: C1-P2-C4-C5 -85°; P2-C4-C5-O6 -164°; C4-C5-O6-H20 -71°; P2-C4-C7-C8 164°; C4-C7-C8-O9 96°; hydrogen bond O6-H···O9 2.08 Å | 0.063
5: C1-P2-C4-C5 -89°; P2-C4-C5-O6 -63°; C4-C5-O6-H20 54°; P2-C4-C7-C8 169°; C4-C7-C8-O9 108° | 0.072

CP(C)[C@@H](CO)CS(C)(=O)=O:

1: C1-P2-C4-C5 62°; P2-C4-C5-O6 81°; C4-C5-O6-H21 88°; P2-C4-C7-S8 173°; C4-C7-S8-C9 -168°; hydrogen bond O6-H···O11 2.03 Å | 0.000
2: C1-P2-C4-C5 61°; P2-C4-C5-O6 163°; C4-C5-O6-H21 41°; P2-C4-C7-S8 132°; C4-C7-S8-C9 170°; hydrogen bond O6-H···O10 2.03 Å | 0.023
3: C1-P2-C4-C5 60°; P2-C4-C5-O6 -155°; C4-C5-O6-H21 -82°; P2-C4-C7-S8 172°; C4-C7-S8-C9 -53°; hydrogen bond O6-H···O10 1.90 Å | 0.039
4: C1-P2-C4-C5 174°; P2-C4-C5-O6 172°; C4-C5-O6-H21 42°; P2-C4-C7-S8 130°; C4-C7-S8-C9 168°; hydrogen bond O6-H···O11 2.03 Å | 0.050
5: C1-P2-C4-C5 50°; P2-C4-C5-O6 45°; C4-C5-O6-H21 85°; P2-C4-C7-S8 -80°; C4-C7-S8-C9 64°; hydrogen bond O6-H···O10 1.92 Å | 0.057

CP(C)C[C@@H](CN)CO:

1: C1-P2-C4-C5 68°; P2-C4-C5-C6 47°; C4-C5-C6-N7 58°; C5-C6-N7-H21 -76°; C4-C5-C8-O9 -59°; hydrogen bond O9-H···N7 1.99 Å | 0.000
2: C1-P2-C4-C5 77°; P2-C4-C5-C6 70°; C4-C5-C6-N7 -175°; C5-C6-N7-H21 71°; C4-C5-C8-O9 171°; hydrogen bond O9-H···N7 1.96 Å | 0.025
3: C1-P2-C4-C5 -95°; P2-C4-C5-C6 -64°; C4-C5-C6-N7 77°; C5-C6-N7-H21 -71°; C4-C5-C8-O9 -65°; hydrogen bond O9-H···N7 1.93 Å | 0.046
4: C1-P2-C4-C5 57°; P2-C4-C5-C6 100°; C4-C5-C6-N7 -174°; C5-C6-N7-H21 67°; C4-C5-C8-O9 172°; hydrogen bond O9-H···N7 1.96 Å | 0.110
5: C1-P2-C4-C5 -73°; P2-C4-C5-C6 -180°; C4-C5-C6-N7 -170°; C5-C6-N7-H21 -174°; C4-C5-C8-O9 77° | 0.118